**Calculated bond lengths and angles of CC(C)c1c(/C=N/O)ccc2noc(/C=N/C3CCCCCC3)c12 (isolated molecules, atoms numbered as in the SMILES, hydrogens last)**

| bond | length (Å) |
| --- | --- |
| C1-C2 | 1.529 |
| C2-C3 | 1.531 |
| C2-C4 | 1.517 |
| C4:C5 | 1.382 |
| C5-C6 | 1.464 |
| C6=N7 | 1.280 |
| N7-O8 | 1.399 |
| C5:C9 | 1.444 |
| C9:C10 | 1.354 |
| C10:C11 | 1.422 |
| C11:N12 | 1.321 |
| N12:O13 | 1.376 |
| O13:C14 | 1.350 |
| C14-C15 | 1.458 |
| C15=N16 | 1.271 |
| N16-C17 | 1.455 |
| C17-C18 | 1.529 |
| C18-C19 | 1.529 |
| C19-C20 | 1.529 |
| C20-C21 | 1.530 |
| C21-C22 | 1.530 |
| C22-C23 | 1.528 |
| C14:C24 | 1.387 |
| C24:C4 | 1.438 |
| C24:C11 | 1.431 |
| C23-C17 | 1.527 |
| C1-H25 | 1.089 |
| C1-H26 | 1.091 |
| C1-H27 | 1.089 |
| C2-H28 | 1.085 |
| C3-H29 | 1.088 |
| C3-H30 | 1.091 |
| C3-H31 | 1.090 |
| C6-H32 | 1.081 |
| O8-H33 | 0.960 |
| C9-H34 | 1.080 |
| C10-H35 | 1.079 |
| C15-H36 | 1.095 |
| C17-H37 | 1.101 |
| C18-H38 | 1.091 |
| C18-H39 | 1.093 |
| C19-H40 | 1.093 |
| C19-H41 | 1.091 |
| C20-H42 | 1.092 |
| C20-H43 | 1.092 |
| C21-H44 | 1.093 |
| C21-H45 | 1.091 |
| C22-H46 | 1.094 |
| C22-H47 | 1.091 |
| C23-H48 | 1.093 |
| C23-H49 | 1.094 |

| angle | value (degrees) |
| --- | --- |
| C1-C2-C3 | 112.9 |
| C1-C2-C4 | 113.1 |
| C3-C2-C4 | 113.7 |
| C2-C4-C5 | 125.1 |
| C2-C4-C24 | 119.0 |
| C5-C4-C24 | 115.8 |
| C4-C5-C6 | 121.2 |
| C4-C5-C9 | 122.2 |
| C6-C5-C9 | 116.6 |
| C5-C6-N7 | 120.4 |
| C6-N7-O8 | 110.0 |
| C5-C9-C10 | 122.7 |
| C9-C10-C11 | 116.8 |
| C10-C11-N12 | 125.7 |